# Enthalpies of homolysis, computed (gas phase, 298.15 K, from a machine-learned potential, ±0.5 kcal/mol)

## CC(=O)CC(O)[SiH3]

bond,radicals formed,enthalpy of homolysis (kcal/mol)
C-Si,CC(=O)C[CH]O + [SiH3],76.6
C-C,[CH2]C(C)=O + O[CH][SiH3],77.2
C-C,C[C]=O (acetyl radical) + [CH2]C(O)[SiH3],83.7
C-C,[CH3] (methyl radical) + O=[C]CC(O)[SiH3],85.6
C-H,CC(=O)C[C](O)[SiH3] + [H] (hydrogen atom),88.1
C-H,CC(=O)[CH]C(O)[SiH3] + [H] (hydrogen atom),90.2
C-O,CC(=O)C[CH][SiH3] + [OH] (hydroxyl radical),90.4
Si-H,CC(=O)CC(O)[SiH2] + [H] (hydrogen atom),92.7
C-H,[CH2]C(=O)CC(O)[SiH3] + [H] (hydrogen atom),96.4
O-H,CC(=O)CC([O])[SiH3] + [H] (hydrogen atom),98.6

## CC(=O)CC(O)c1ccc(C)cc1

bond,radicals formed,enthalpy of homolysis (kcal/mol)
C-C,[CH2]C(C)=O + Cc1ccc([CH]O)cc1,71.8
C-H,CC(=O)C[C](O)c1ccc(C)cc1 + [H] (hydrogen atom),83.4
C-O,CC(=O)C[CH]c1ccc(C)cc1 + [OH] (hydroxyl radical),85.5
C-C,[CH3] (methyl radical) + Cc1ccc(C(O)C[C]=O)cc1,85.7
C-C,C[C]=O (acetyl radical) + [CH2]C(O)c1ccc(C)cc1,87.0
C-H,[CH2]c1ccc(C(O)CC(C)=O)cc1 + [H] (hydrogen atom),90.3
C-H,CC(=O)[CH]C(O)c1ccc(C)cc1 + [H] (hydrogen atom),94.6
C-H,[CH2]C(=O)CC(O)c1ccc(C)cc1 + [H] (hydrogen atom),96.4
C-C,CC(=O)C[CH]O + Cc1cc[c]cc1,99.0
C-C,CC(=O)CC(O)c1cc[c]cc1 + [CH3] (methyl radical),103.3
O-H,CC(=O)CC([O])c1ccc(C)cc1 + [H] (hydrogen atom),108.3
C-H,CC(=O)CC(O)c1[c]cc(C)cc1 + [H] (hydrogen atom),111.9
C-H,CC(=O)CC(O)c1c[c]c(C)cc1 + [H] (hydrogen atom),112.5

## CC(=O)CC(O)c1cccs1

bond,radicals formed,enthalpy of homolysis (kcal/mol)
C-C,[CH2]C(C)=O + O[CH]c1cccs1,70.4
C-H,CC(=O)C[C](O)c1cccs1 + [H] (hydrogen atom),82.6
C-O,CC(=O)C[CH]c1cccs1 + [OH] (hydroxyl radical),82.7
C-C,[CH3] (methyl radical) + O=[C]CC(O)c1cccs1,86.3
C-C,C[C]=O (acetyl radical) + [CH2]C(O)c1cccs1,87.0
C-H,CC(=O)[CH]C(O)c1cccs1 + [H] (hydrogen atom),94.8
C-H,[CH2]C(=O)CC(O)c1cccs1 + [H] (hydrogen atom),96.7
C-C,CC(=O)C[CH]O + [c]1cccs1,103.3
O-H,CC(=O)CC([O])c1cccs1 + [H] (hydrogen atom),108.2
C-H,CC(=O)CC(O)c1[c]ccs1 + [H] (hydrogen atom),115.2
C-H,CC(=O)CC(O)c1c[c]cs1 + [H] (hydrogen atom),115.4
C-H,CC(=O)CC(O)c1cc[c]s1 + [H] (hydrogen atom),117.5